Conformers of C=C(/C=C/C(=O)OC)[Si](C)(C)C (calculated, gas phase, atoms numbered as in the SMILES, hydrogens last, ±0.1 kcal/mol):

conformer	shape	ΔE (kcal/mol)
1	C1-C2-C3-C4 -180°; C3-C4-C5-O6 0°; C4-C5-O7-C8 180°; C1-C2-Si9-C10 0°	0.00
2	C1-C2-C3-C4 -180°; C3-C4-C5-O6 179°; C4-C5-O7-C8 180°; C1-C2-Si9-C10 -120°	0.62
3	C1-C2-C3-C4 -42°; C3-C4-C5-O6 3°; C4-C5-O7-C8 180°; C1-C2-Si9-C10 124°	1.82
4	C1-C2-C3-C4 -44°; C3-C4-C5-O6 2°; C4-C5-O7-C8 179°; C1-C2-Si9-C10 -124°	1.83
5	C1-C2-C3-C4 -42°; C3-C4-C5-O6 -176°; C4-C5-O7-C8 -180°; C1-C2-Si9-C10 -118°	2.47